Computed isomers (isolated molecules, 298.15 K)

**C8H12N4O5 (±0.7 kcal/mol)**

isomer: enthalpy above the lowest of these (kcal/mol)
- Cn1ccc(N(CC(=O)O)[C@H](CO)[N+](=O)[O-])n1: 27.5
- CO[C@H]1CC[C@@](CNc2nnno2)(C(=O)O)O1: 0.0
- C[C@](OCCO)(C(N)=O)c1nc(/C=N/O)no1: 20.4

**C12H14O3 (±0.7 kcal/mol)**

- CC(=O)O[C@H](Cc1ccccc1)[C@H]1CO1: 0.0
- COc1ccc(C(=C=O)CCCO)cc1: 14.8
- C#CCCC(O)(O)c1ccc(OC)cc1: 25.4

**C7H9NO3 (±0.2 kcal/mol)**

- C=C(C)/C=C/C(=O)C[N+](=O)[O-]: 0.0
- C=C(C)/C=C\C(=O)C[N+](=O)[O-]: 6.0